# Calculated enthalpies of homolysis (isolated molecules, 298.15 K, machine-learned potential, ±0.02 eV)

## N#Cc1cc2cccc(S)c2[nH]1

bond: radicals formed; enthalpy of homolysis (eV)
S-H: N#Cc1cc2cccc([S])c2[nH]1 + [H]; 3.345
C-S: N#Cc1cc2ccc[c]c2[nH]1 + [SH]; 3.913
N-H: N#CC1=Cc2cccc(S)c2[N]1 + [H]; 3.941
C-H: N#Cc1cc2c[c]cc(S)c2[nH]1 + [H]; 4.917
C-H: N#Cc1cc2[c]ccc(S)c2[nH]1 + [H]; 4.934
C-H: N#Cc1cc2cc[c]c(S)c2[nH]1 + [H]; 4.945
C-H: N#Cc1[c]c2cccc(S)c2[nH]1 + [H]; 5.241
C-C: [C]#N + Sc1cccc2c[c][nH]c12; 6.039

## N#Cc1cc2ccccc2[nH]1

N-H: N#CC1=Cc2ccccc2[N]1 + [H]; 4.061
C-H: N#Cc1cc2cc[c]cc2[nH]1 + [H]; 4.906
C-H: N#Cc1cc2c[c]ccc2[nH]1 + [H]; 4.916
C-H: N#Cc1cc2[c]cccc2[nH]1 + [H]; 4.925
C-H: N#Cc1cc2ccc[c]c2[nH]1 + [H]; 4.943
C-H: N#Cc1[c]c2ccccc2[nH]1 + [H]; 5.243
C-C: [C]#N + [c]1cc2ccccc2[nH]1; 6.055